# Calculated enthalpies of isomers (gas phase, 298.15 K)

## C13H17FOSi (±0.3 kcal/mol)

isomer: ΔH relative to the lowest isomer listed (kcal/mol)
C[Si](C)(C)[C@H](C=O)/C=C/c1ccc(F)cc1: 0.0
C[Si](C)(C)[C@H](C=O)/C=C\c1ccc(F)cc1: 1.7

## C10H17NO2 (±0.6 kcal/mol)

CC(=O)N1C[C@H](C(C)(C)C)CC1=O: 0.0
CC(=O)[C@H]1CC(=O)N(C(C)(C)C)C1: 11.8
CC(=O)[C@H]1CCN(C(C)C)C(=O)C1: 13.4
CN(C)C(=O)CCC(=O)C1CCC1: 39.4

## C10H13PS (±0.5 kcal/mol)

CP(C)c1ccc2c(c1)SCC2: 0.0
C=C(/C=C/P(C)C)c1cccs1: 31.4
CP(C)C1=C[C@H](c2cccs2)C1: 41.5

## C11H11NOS (±0.6 kcal/mol)

N#Cc1ccc(C(=S)CCCO)cc1: 0.0
C=C[C@H](c1ccc(C#N)cc1)[S@](C)=O: 16.7
C=C[C@H](SC#N)c1ccc(OC)cc1: 17.1
C=C[C@H](C=O)S/C=C/c1ccncc1: 21.5
C=C[C@H](OC/C=C/C#N)c1cccs1: 31.3

## C16H20N2OS (±0.9 kcal/mol)

CSc1cncnc1C#CC1(C(C)=O)CCCCCC1: 0.0
C#C[C@H]1C[C@H](CO)CC[C@H]1/C(=N\c1ccccn1)SC: 3.4

## C8H7F3O (±0.5 kcal/mol)

C/C(=C\C(F)(F)F)c1ccco1: 0.0
C#CCC(=C)/C=C/OC(F)(F)F: 44.1
C#CC(=C)CO/C=C/C(F)(F)F: 52.0
C#CCC=C=CCOC(F)(F)F: 60.4

## C9H12O4 (±0.2 kcal/mol)

COC(=O)[C@H]1CC[C@H]([C@@H]2CO2)C1=O: 0.0
COC(=O)[C@H]1CC[C@H]([C@H]2CO2)C1=O: 0.2
COC(=O)[C@H]1CC[C@@H]([C@@H]2CO2)C1=O: 0.5
COC(=O)[C@H]1CC[C@@H]([C@H]2CO2)C1=O: 1.1

## C9H13N3O (±0.2 kcal/mol)

CC(C)(C)O/N=C/c1cnccn1: 0.0
CC(C)(C)O/N=C\c1cnccn1: 1.7